## Conformers, computed (isolated molecules, atoms numbered as in the SMILES, hydrogens last, ±0.1 kcal/mol)

### CC(=O)C[C@H](C)Cl

| conformer | shape | ΔE (kcal/mol) |
| --- | --- | --- |
| 1 | C1-C2-C4-C5 172°; C2-C4-C5-C6 -70° | 0.00 |
| 2 | C1-C2-C4-C5 -121°; C2-C4-C5-C6 -174° | 0.32 |
| 3 | C1-C2-C4-C5 44°; C2-C4-C5-C6 179° | 1.28 |
| 4 | C1-C2-C4-C5 107°; C2-C4-C5-C6 60° | 1.46 |
| 5 | C1-C2-C4-C5 -50°; C2-C4-C5-C6 77° | 3.85 |

### C[Si](C)(C)[C@H]1C[C@]2(C(N)=O)OCC[C@]2(CC(=O)c2ncncn2)S1

| conformer | shape | ΔE (kcal/mol) |
| --- | --- | --- |
| 1 | C1-Si2-C5-C6 67°; C6-C7-C8-N9 -126°; C7-C8-N9-H37 -176°; C13-C14-C15-C16 58°; C14-C15-C16-O17 -37° | 0.00 |
| 2 | C1-Si2-C5-C6 -51°; C6-C7-C8-N9 -126°; C7-C8-N9-H37 0°; C13-C14-C15-C16 58°; C14-C15-C16-O17 -37° | 0.00 |
| 3 | C1-Si2-C5-C6 69°; C6-C7-C8-N9 -135°; C7-C8-N9-H37 16°; C13-C14-C15-C16 -66°; C14-C15-C16-O17 4° | 0.61 |
| 4 | C1-Si2-C5-C6 -171°; C6-C7-C8-N9 -109°; C7-C8-N9-H37 -3°; C13-C14-C15-C16 60°; C14-C15-C16-O17 -25° | 1.26 |

### C[Si](C)(C)[C@H]1C[C@]2(C(N)=O)OCC[C@@]2(CC(=O)c2ncncn2)S1

| conformer | shape | ΔE (kcal/mol) |
| --- | --- | --- |
| 1 | C1-Si2-C5-C6 -53°; C6-C7-C8-N9 -76°; C7-C8-N9-H37 -22°; C13-C14-C15-C16 79°; C14-C15-C16-O17 -85° | 0.00 |
| 2 | C1-Si2-C5-C6 -53°; C6-C7-C8-N9 -73°; C7-C8-N9-H37 -22°; C13-C14-C15-C16 -43°; C14-C15-C16-O17 84° | 0.55 |
| 3 | C1-Si2-C5-C6 -57°; C6-C7-C8-N9 117°; C7-C8-N9-H37 -29°; C13-C14-C15-C16 77°; C14-C15-C16-O17 -86° | 1.33 |

### CSCO[C@H]1C[C@H](CN)[C@@H](B(O)O)CO1

| conformer | shape | ΔE (kcal/mol) |
| --- | --- | --- |
| 1 | C1-S2-C3-O4 64°; S2-C3-O4-C5 101°; C3-O4-C5-C6 173°; C6-C7-C8-N9 -179°; C7-C8-N9-H27 170°; O4 on C5 axial; C8 on C7 equatorial; B11 on C10 equatorial | 0.00 |
| 2 | C1-S2-C3-O4 -66°; S2-C3-O4-C5 -74°; C3-O4-C5-C6 172°; C6-C7-C8-N9 155°; C7-C8-N9-H27 -67°; hydrogen bond O13-H···N9 1.76 Å | 2.07 |
| 3 | C1-S2-C3-O4 -70°; S2-C3-O4-C5 175°; C3-O4-C5-C6 171°; C6-C7-C8-N9 61°; C7-C8-N9-H27 68°; O4 on C5 axial; C8 on C7 equatorial; B11 on C10 equatorial | 2.09 |
| 4 | C1-S2-C3-O4 65°; S2-C3-O4-C5 174°; C3-O4-C5-C6 173°; C6-C7-C8-N9 -65°; C7-C8-N9-H27 74°; O4 on C5 axial; C8 on C7 equatorial; B11 on C10 equatorial | 3.12 |

### CSCO[C@H]1C[C@@H](CN)[C@H](B(O)O)CO1

| conformer | shape | ΔE (kcal/mol) |
| --- | --- | --- |
| 1 | C1-S2-C3-O4 -69°; S2-C3-O4-C5 140°; C3-O4-C5-C6 171°; C6-C7-C8-N9 177°; C7-C8-N9-H27 71°; O4 on C5 equatorial; C8 on C7 equatorial; B11 on C10 equatorial | 0.00 |
| 2 | C1-S2-C3-O4 98°; S2-C3-O4-C5 -61°; C3-O4-C5-C6 179°; C6-C7-C8-N9 180°; C7-C8-N9-H27 -167°; O4 on C5 equatorial; C8 on C7 equatorial; B11 on C10 equatorial | 1.65 |
| 3 | C1-S2-C3-O4 -63°; S2-C3-O4-C5 -71°; C3-O4-C5-C6 176°; C6-C7-C8-N9 -63°; C7-C8-N9-H27 173°; O4 on C5 equatorial; C8 on C7 equatorial; B11 on C10 equatorial | 3.28 |
| 4 | C1-S2-C3-O4 -71°; S2-C3-O4-C5 179°; C3-O4-C5-C6 172°; C6-C7-C8-N9 176°; C7-C8-N9-H27 74°; O4 on C5 equatorial; C8 on C7 equatorial; B11 on C10 equatorial | 3.67 |
| 5 | C1-S2-C3-O4 65°; S2-C3-O4-C5 99°; C3-O4-C5-C6 -62°; C6-C7-C8-N9 179°; C7-C8-N9-H27 74°; O4 on C5 equatorial; C8 on C7 equatorial; B11 on C10 equatorial | 3.91 |

### COC(=O)[C@H]1[C@H](/C=N/O)[C@H]1NC(=O)c1nccc2ncc(C)cc12

| conformer | shape | ΔE (kcal/mol) |
| --- | --- | --- |
| 1 | C1-O2-C3-O4 0°; O2-C3-C5-C6 148°; C5-C6-C7-N8 -3°; C7-N8-O9-H31 -180°; C6-C10-N11-C12 -133°; hydrogen bond N11-H···O4 2.17 Å | 0.00 |
| 2 | C1-O2-C3-O4 0°; O2-C3-C5-C6 145°; C5-C6-C7-N8 -5°; C7-N8-O9-H31 -179°; C6-C10-N11-C12 -125°; hydrogen bond N11-H···O4 2.15 Å | 0.06 |
| 3 | C1-O2-C3-O4 0°; O2-C3-C5-C6 147°; C5-C6-C7-N8 140°; C7-N8-O9-H31 -180°; C6-C10-N11-C12 -138°; hydrogen bond N11-H···O4 2.18 Å | 0.28 |
| 4 | C1-O2-C3-O4 -1°; O2-C3-C5-C6 156°; C5-C6-C7-N8 -71°; C7-N8-O9-H31 178°; C6-C10-N11-C12 -160° | 0.91 |
| 5 | C1-O2-C3-O4 -4°; O2-C3-C5-C6 159°; C5-C6-C7-N8 -3°; C7-N8-O9-H31 -178°; C6-C10-N11-C12 129° | 1.04 |